## Reaction thermochemistry, calculated (isolated molecules, 298.15 K, from a machine-learned potential, ±4 kJ/mol)

reaction	ΔH (kJ/mol)	ΔG (kJ/mol)
C=CC1CSCC(OC(F)(F)F)C1SC + BrBr -> CSC1C(OC(F)(F)F)CSCC1C(Br)CBr	-113.8	-62.2